Conformers, calculated (isolated molecules, atoms numbered as in the SMILES, hydrogens last, from a machine-learned potential, ±0.4 kJ/mol)

C1CNCN[C@H]2OCNC[C@@H]2C1

| conformer | shape | energy above the lowest (kJ/mol) |
| --- | --- | --- |
| 1 | differs in other angles | 0.00 |
| 2 | differs in other angles | 6.25 |
| 3 | N5 on C6 equatorial; C12 on C11 equatorial | 7.46 |
| 4 | differs in other angles | 10.39 |
| 5 | differs in other angles | 12.75 |

O=[N+]([O-])N1CCO[C@H](C(F)(F)F)C1

| conformer | shape | energy above the lowest (kJ/mol) |
| --- | --- | --- |
| 1 | O1-N2-N4-C5 -25°; O7-C8-C9-F10 59° | 0.00 |
| 2 | O1-N2-N4-C5 28°; O7-C8-C9-F10 59° | 2.10 |
| 3 | O1-N2-N4-C5 26°; O7-C8-C9-F10 50° | 8.48 |
| 4 | O1-N2-N4-C5 163°; O7-C8-C9-F10 -180° | 18.56 |
| 5 | O1-N2-N4-C5 -165°; O7-C8-C9-F10 57° | 20.02 |

CC[C@H]1CC[C@@H]1CC

| conformer | shape | energy above the lowest (kJ/mol) |
| --- | --- | --- |
| 1 | C1-C2-C3-C4 68°; C5-C6-C7-C8 68° | 0.00 |
| 2 | C1-C2-C3-C4 66°; C5-C6-C7-C8 -172° | 0.46 |
| 3 | C1-C2-C3-C4 -55°; C5-C6-C7-C8 69° | 5.24 |
| 4 | C1-C2-C3-C4 74°; C5-C6-C7-C8 74° | 5.51 |
| 5 | C1-C2-C3-C4 -61°; C5-C6-C7-C8 -176° | 5.71 |

C[S@](=O)/C=C/Cc1ccncc1

| conformer | shape | energy above the lowest (kJ/mol) |
| --- | --- | --- |
| 1 | C1-S2-C4-C5 119°; C4-C5-C6-C7 1°; C5-C6-C7-C8 -89° | 0.00 |
| 2 | C1-S2-C4-C5 117°; C4-C5-C6-C7 118°; C5-C6-C7-C8 99° | 4.35 |
| 3 | C1-S2-C4-C5 117°; C4-C5-C6-C7 117°; C5-C6-C7-C8 81° | 4.51 |

C[Si](C)(C)CSSCS(C)(=O)=O

| conformer | shape | energy above the lowest (kJ/mol) |
| --- | --- | --- |
| 1 | C1-Si2-C5-S6 54°; Si2-C5-S6-S7 163°; C5-S6-S7-C8 -95°; S6-S7-C8-S9 86°; S7-C8-S9-C10 56° | 0.00 |
| 2 | C1-Si2-C5-S6 57°; Si2-C5-S6-S7 159°; C5-S6-S7-C8 -95°; S6-S7-C8-S9 91°; S7-C8-S9-C10 178° | 5.60 |
| 3 | C1-Si2-C5-S6 -177°; Si2-C5-S6-S7 -169°; C5-S6-S7-C8 94°; S6-S7-C8-S9 -92°; S7-C8-S9-C10 -178° | 5.92 |

CCc1nc(C(N)=O)co1

| conformer | shape | energy above the lowest (kJ/mol) |
| --- | --- | --- |
| 1 | C1-C2-C3-N4 -114°; N4-C5-C6-N7 -1°; C5-C6-N7-H16 1° | 0.00 |
| 2 | C1-C2-C3-N4 -105°; N4-C5-C6-N7 -157°; C5-C6-N7-H16 28° | 27.84 |